# Conformers, calculated (gas phase, atoms numbered as in the SMILES, hydrogens last, ±0.004 eV)

## C[C@@H]1NC[C@@H]2CC[C@H](C(C)(C)C)N[C@@H]21

| conformer | shape | relative energy (eV) |
| --- | --- | --- |
| 1 | C7-C8-C9-C10 -67° | 0.000 |
| 2 | C7-C8-C9-C10 177° | 0.002 |
| 3 | C7-C8-C9-C10 170° | 0.054 |
| 4 | C7-C8-C9-C10 169° | 0.074 |

## C[C@@H]1NC[C@@H]2CC[C@@H](S(=O)(=O)CCl)C[C@@H]2[C@H](C(N)=O)CN1P(C)C

| conformer | shape | relative energy (eV) |
| --- | --- | --- |
| 1 | C7-C8-S9-O10 159°; C8-S9-C12-Cl13 66°; C15-C16-C17-N18 -93°; C16-C17-N18-H44 174°; C20-N21-P22-C23 54°; C4 on C5 equatorial; S9 on C8 equatorial; C16 on C15 axial; hydrogen bond N18-H···N3 1.94 Å | 0.000 |
| 2 | C7-C8-S9-O10 -68°; C8-S9-C12-Cl13 56°; C15-C16-C17-N18 104°; C16-C17-N18-H44 -6°; C20-N21-P22-C23 41°; C4 on C5 axial; S9 on C8 axial; C16 on C15 equatorial | 0.064 |
| 3 | C7-C8-S9-O10 65°; C8-S9-C12-Cl13 58°; C15-C16-C17-N18 82°; C16-C17-N18-H44 -173°; C20-N21-P22-C23 -49° | 0.100 |
| 4 | C7-C8-S9-O10 59°; C8-S9-C12-Cl13 83°; C15-C16-C17-N18 119°; C16-C17-N18-H44 -12°; C20-N21-P22-C23 48°; C4 on C5 equatorial; S9 on C8 equatorial; C16 on C15 axial | 0.197 |
| 5 | C7-C8-S9-O10 -72°; C8-S9-C12-Cl13 56°; C15-C16-C17-N18 148°; C16-C17-N18-H44 175°; C20-N21-P22-C23 -77°; C4 on C5 axial; S9 on C8 axial; C16 on C15 equatorial | 0.258 |